# Reaction thermochemistry (calculated, gas phase, 298.15 K, machine-learned potential, ±0.03 eV)

reaction	ΔH (eV)	ΔG (eV)
OCC1OC1Cc1ccccc1 + ClCl (chlorine) ⇌ OCC1(Cl)OC1Cc1ccccc1 + Cl (hydrogen chloride)	-1.387	-1.352
OCC1OC1Cc1ccccc1 ⇌ O=CC1OC1Cc1ccccc1 + [H][H] (hydrogen)	0.851	0.454
OCC1OC1Cc1ccccc1 + C (methane) ⇌ CC1OC1Cc1ccccc1 + CO (methanol)	0.276	0.166
OCC1OC1Cc1ccccc1 + O (water) ⇌ OCC(O)C(O)Cc1ccccc1	-1.021	-0.530
OCCC1OC1[SiH3] + C (methane) ⇌ CCC1OC1[SiH3] + CO (methanol)	0.279	0.164
OCCC1OC1[SiH3] + ClCl (chlorine) ⇌ OCCC1OC1([SiH3])Cl + Cl (hydrogen chloride)	-1.343	-1.329
OCCC1OC1[SiH3] + C (methane) ⇌ CC1OC1[SiH3] + CCO (ethanol)	0.150	0.035
OCCC1OC1[SiH3] ⇌ C=CC1OC1[SiH3] + O (water)	0.396	-0.107
c1cc(C2OC2c2ccncc2)ccn1 + ClCl (chlorine) ⇌ ClC1(c2ccncc2)OC1c1ccncc1 + Cl (hydrogen chloride)	-1.245	-1.222
c1cc(C2OC2c2ccncc2)ccn1 + ClCl (chlorine) ⇌ Clc1cc(C2OC2c2ccncc2)ccn1 + Cl (hydrogen chloride)	-1.267	-1.233
c1cc(C2OC2c2ccncc2)ccn1 + O (water) ⇌ OC(c1ccncc1)C(O)c1ccncc1	-0.885	-0.419
c1cc(C2OC2c2ccncc2)ccn1 + O[N+](=O)[O-] (nitric acid) ⇌ O=[N+]([O-])c1cc(C2OC2c2ccncc2)ccn1 + O (water)	-1.224	-1.169
C#CCC(CC=C)=NO + Cl (hydrogen chloride) ⇌ C#CCC(CCCCl)=NO	-0.661	-0.166
C#CCC(CC=C)=NO + Br (hydrogen bromide) ⇌ C#CCC(CC(C)Br)=NO	-0.869	-0.372
C#CCC(CC=C)=NO + Cl (hydrogen chloride) ⇌ C#CCC(CC(C)Cl)=NO	-0.772	-0.292
C#CCC(CC=C)=NO + ClCl (chlorine) ⇌ C#CCC(=NO)C(Cl)C=C + Cl (hydrogen chloride)	-1.179	-1.139
C=CCC(=NO)B(O)O + O (water) ⇌ OCCCC(=NO)B(O)O	-0.473	0.053
C=CCC(=NO)B(O)O + [H][H] (hydrogen) ⇌ CCCC(=NO)B(O)O	-1.323	-0.951
C=CCC(=NO)B(O)O + BrBr (bromine) ⇌ ON=C(CC(Br)CBr)B(O)O	-1.271	-0.750
C=CCC(=NO)B(O)O + Cl (hydrogen chloride) ⇌ CC(Cl)CC(=NO)B(O)O	-0.779	-0.296
C=CCC(=NO)C(=C)C + [H][H] (hydrogen) ⇌ C=C(C)C(CCC)=NO	-1.332	-0.956
C=CCC(=NO)C(=C)C + O (water) ⇌ C=CCC(=NO)C(C)CO	-0.283	0.216
C=CCC(=NO)C(=C)C + ClCl (chlorine) ⇌ C=CC(Cl)C(=NO)C(=C)C + Cl (hydrogen chloride)	-1.057	-1.035
C=CCC(=NO)C(=C)C + Cl (hydrogen chloride) ⇌ C=C(C)C(CC(C)Cl)=NO	-0.767	-0.278
C=CCC(=NO)C(=O)OC + Cl (hydrogen chloride) ⇌ COC(=O)C(CC(C)Cl)=NO	-0.692	-0.194
C=CCC(=NO)C(=O)OC + O (water) ⇌ C=CCC(=NO)C(=O)O + CO (methanol)	0.159	0.111
C=CCC(=NO)C(=O)OC + Br (hydrogen bromide) ⇌ COC(=O)C(CCCBr)=NO	-0.757	-0.263
C=CCC(=NO)C(=O)OC + C (methane) ⇌ C=CCC(C)=NO + COC=O (methyl formate)	0.162	0.044
C=CCC(=NO)C(C)=O + Cl (hydrogen chloride) ⇌ CC(=O)C(CCCCl)=NO	-0.448	0.020
C=CCC(=NO)C(C)=O + O (water) ⇌ CC(=O)C(CCCO)=NO	-0.413	0.111
C=CCC(=NO)C(C)=O + C=CC=C (1,3-butadiene) ⇌ CC(=O)C(CC1CC=CCC1)=NO	-1.758	-1.098
C=CCC(=NO)C(C)=O + CN (methylamine) ⇌ C=CCC(=NO)C(C)=NC + O (water)	-0.071	-0.022
C=CCC(=NO)C1CC1 + [H][H] (hydrogen) ⇌ CCCC(=NO)C1CC1	-1.317	-0.942
C=CCC(=NO)C1CC1 + Br (hydrogen bromide) ⇌ ON=C(CCCBr)C1CC1	-0.782	-0.285
C=CCC(=NO)C1CC1 + Cl (hydrogen chloride) ⇌ ON=C(CCCCl)C1CC1	-0.683	-0.195
C=CCC(=NO)C1CC1 + C (methane) ⇌ C=CC (propene) + CC(=NO)C1CC1	0.055	-0.027
C=CCC(=NO)N(C)C + C (methane) ⇌ C=CCC (1-butene) + CN(C)C=NO	0.259	0.137
C=CCC(=NO)N(C)C + ClCl (chlorine) ⇌ C=CCC(=NO)N(C)CCl + Cl (hydrogen chloride)	-1.413	-1.394
C=CCC(=NO)N(C)C + ClCl (chlorine) ⇌ C=CC(Cl)C(=NO)N(C)C + Cl (hydrogen chloride)	-1.116	-1.078
C=CCC(=NO)N(C)C + O (water) ⇌ CN(C)C(CCCO)=NO	-0.265	0.221
C=CCC(=NO)OC(C)=O + Br (hydrogen bromide) ⇌ CC(=O)OC(CCCBr)=NO	-0.753	-0.262
C=CCC(=NO)OC(C)=O + C (methane) ⇌ C=C (ethylene) + CCC(=NO)OC(C)=O	0.197	0.161
C=CCC(=NO)OC(C)=O + ClCl (chlorine) ⇌ C=CCC(=NO)OC(=O)CCl + Cl (hydrogen chloride)	-0.942	-0.898
C=CCC(=NO)Oc1ccccc1 + Cl (hydrogen chloride) ⇌ ON=C(CCCCl)Oc1ccccc1	-0.678	-0.197
C=CCC(=NO)Oc1ccccc1 + [H][H] (hydrogen) ⇌ C=CCC(NO)Oc1ccccc1	-0.615	-0.225
C=CCC(=NO)Oc1ccccc1 + Cl (hydrogen chloride) ⇌ CC(Cl)CC(=NO)Oc1ccccc1	-0.785	-0.294
C=CCC(=NO)Oc1ccccc1 + ClCl (chlorine) ⇌ C=CCC(=NO)Oc1ccccc1Cl + Cl (hydrogen chloride)	-1.232	-1.198